# Computed conformers (isolated molecules, atoms numbered as in the SMILES, hydrogens last, ±0.004 eV)

## CC(C)[C@H]1CCOC[C@](OCO)(N(C)c2cc(S(N)(=O)=O)no2)C1

conformer: shape | relative energy (eV)
1: C1-C2-C4-C5 167°; C8-C9-O10-C11 58°; C9-O10-C11-O12 -87°; O10-C11-O12-H41 81°; C8-C9-N13-C14 87°; hydrogen bond O12-H···O7 1.87 Å | 0.000
2: C1-C2-C4-C5 74°; C8-C9-O10-C11 -54°; C9-O10-C11-O12 111°; O10-C11-O12-H41 -58°; C8-C9-N13-C14 -47°; hydrogen bond O12-H···O7 1.93 Å | 0.004
3: C1-C2-C4-C5 170°; C8-C9-O10-C11 58°; C9-O10-C11-O12 -74°; O10-C11-O12-H41 84°; C8-C9-N13-C14 -178°; hydrogen bond O12-H···O7 1.97 Å | 0.024
4: C1-C2-C4-C5 75°; C8-C9-O10-C11 -57°; C9-O10-C11-O12 -167°; O10-C11-O12-H41 -69°; C8-C9-N13-C14 -47° | 0.026
5: C1-C2-C4-C5 -69°; C8-C9-O10-C11 -72°; C9-O10-C11-O12 -106°; O10-C11-O12-H41 69°; C8-C9-N13-C14 -16° | 0.031

## CC(C)[C@H]1CCOC[C@@](OCO)(N(C)c2cc(S(N)(=O)=O)no2)C1

1: C1-C2-C4-C5 167°; C8-C9-O10-C11 62°; C9-O10-C11-O12 149°; O10-C11-O12-H41 -59°; C8-C9-N13-C14 46° | 0.000
2: C1-C2-C4-C5 67°; C8-C9-O10-C11 59°; C9-O10-C11-O12 84°; O10-C11-O12-H41 -70°; C8-C9-N13-C14 175° | 0.029
3: C1-C2-C4-C5 -64°; C8-C9-O10-C11 176°; C9-O10-C11-O12 -155°; O10-C11-O12-H41 62°; C8-C9-N13-C14 76° | 0.104
4: C1-C2-C4-C5 41°; C8-C9-O10-C11 60°; C9-O10-C11-O12 129°; O10-C11-O12-H41 69°; C8-C9-N13-C14 -167° | 0.202
5: C1-C2-C4-C5 62°; C8-C9-O10-C11 -179°; C9-O10-C11-O12 96°; O10-C11-O12-H41 66°; C8-C9-N13-C14 -42° | 0.221

## C1CN[C@H]2[C@H](C1)CO[C@H]1CSCO[C@H]21

1: C14 on C4 equatorial; C7 on C5 equatorial; N3 on C4 equatorial; C6 on C5 equatorial; C10 on C9 equatorial; O13 on C14 equatorial; O8 on C9 equatorial; C4 on C14 equatorial | 0.000
2: differs in other angles | 0.110
3: differs in other angles | 0.123
4: differs in other angles | 0.308

## C1CN[C@H]2[C@H](C1)CO[C@@H]1CSCO[C@@H]21

1: differs in other angles | 0.000
2: differs in other angles | 0.027
3: hydrogen bond N3-H···O13 2.02 Å | 0.286
4: differs in other angles | 0.313

## CP(C)/C=C/C=C/C=C/C(C)(C)C

1: C1-P2-C4-C5 130°; C4-C5-C6-C7 179°; C6-C7-C8-C9 179°; C8-C9-C10-C11 121° | 0.000
2: C1-P2-C4-C5 -53°; C4-C5-C6-C7 -180°; C6-C7-C8-C9 180°; C8-C9-C10-C11 120° | 0.122
3: C1-P2-C4-C5 -129°; C4-C5-C6-C7 -27°; C6-C7-C8-C9 178°; C8-C9-C10-C11 117° | 0.135
4: C1-P2-C4-C5 129°; C4-C5-C6-C7 180°; C6-C7-C8-C9 -28°; C8-C9-C10-C11 1° | 0.137
5: C1-P2-C4-C5 18°; C4-C5-C6-C7 178°; C6-C7-C8-C9 -32°; C8-C9-C10-C11 -1° | 0.152

## O[SiH2]CC(F)(F)F

1: H8-O1-Si2-C3 -56°; O1-Si2-C3-C4 68°; Si2-C3-C4-F5 64° | 0.000
2: H8-O1-Si2-C3 178°; O1-Si2-C3-C4 180°; Si2-C3-C4-F5 -60° | 0.038